Isomers of C7H11N5O, calculated (gas phase, 298.15 K, from a machine-learned potential, ±0.2 kcal/mol)

| isomer | ΔH relative to the lowest isomer listed (kcal/mol) |
| --- | --- |
| C=C[C@@H]1CC[C@H](Nc2nnno2)N1 | 0.0 |
| C=C[C@@H]1CC[C@@H](Nc2nnno2)N1 | 0.7 |